## Reaction enthalpies from bond strengths (calculated, gas phase, 298.15 K, bond dissociation enthalpies in kJ/mol, machine-learned potential, ±2 kJ/mol)

CN(C)c1ccnc(NO)n1 + hydrogen ([H][H]) -> CN(C)c1ccncn1 + hydroxylamine (NO); broken C-N in CN(C)c1ccnc(NO)n1 368.8, H-H in hydrogen ([H][H]) 435.4; formed C-H in CN(C)c1ccncn1 450.5, N-H in hydroxylamine (NO) 354.8; ΔH 804.2 - 805.3 = -1.1 kJ/mol

CN(C)c1ccnnc1 + chlorine (ClCl) -> CN(CCl)c1ccnnc1 + hydrogen chloride (Cl); broken C-H in CN(C)c1ccnnc1 380.2, Cl-Cl in chlorine (ClCl) 242.0; formed C-Cl in CN(CCl)c1ccnnc1 323.3, H-Cl in hydrogen chloride (Cl) 431.1; ΔH 622.2 - 754.4 = -132.2 kJ/mol

CN(C)c1cn[nH]c1 + chloromethane (CCl) -> methane (C) + CN(C)c1c[nH]nc1Cl; broken H-C in CN(C)c1cn[nH]c1 489.4, C-Cl in chloromethane (CCl) 349.7; formed H-C in methane (C) 438.0, C-Cl in CN(C)c1c[nH]nc1Cl 415.7; ΔH 839.1 - 853.7 = -14.6 kJ/mol